Geometry and vibrations, computed (gas phase, Å, at the energy minimum)

**C/N=C(\CC(N)=O)C(N)=O, C5H9N3O2**

19
C5H9N3O2
H 0.38 1.60 1.80
H 1.77 0.65 2.37
C -0.39 1.63 -0.98
N 0.28 -0.51 1.47
C 0.79 0.71 -0.64
N -0.41 -2.74 0.20
H 0.25 0.57 3.24
H -1.05 0.24 -2.32
H -0.34 -2.64 1.20
N -1.17 1.18 -1.98
C 0.68 0.65 2.25
H -2.02 1.68 -2.18
O -0.30 -1.63 -1.78
H 1.22 0.32 -1.56
C 0.33 -0.45 0.20
H -0.81 -3.56 -0.22
O -0.58 2.67 -0.38
H 1.52 1.30 -0.11
C -0.16 -1.67 -0.56

Frequencies (harmonic, cm-1): 40, 64, 72, 98, 168, 233, 242, 280, 351, 406, 439, 458, 464, 526, 554, 604, 640, 669, 724, 762, 830, 909, 940, 1033, 1099, 1106, 1129, 1161, 1176, 1246, 1302, 1379, 1422, 1441, 1476, 1494, 1532, 1597, 1632, 1703, 1748, 1766, 3033, 3092, 3110, 3144, 3162, 3544, 3587, 3705, 3737
Zero-point energy: 95.8 kcal/mol
Entropy at 298.15 K (vibrations below 60 cm^-1 counted as 60): 430.3 J/(mol K)
Rotational constants (GHz): 1.688, 1.186, 0.762

**CC(=O)/C=C/[C@@H](O)C(C)=O, C7H10O3**

20
C7H10O3
H -2.28 -3.17 -0.91
H 0.75 4.37 -0.53
O 0.36 2.20 -1.78
H -0.03 3.66 0.91
O 0.83 -1.31 1.78
C 0.56 2.24 -0.58
C 0.46 -1.49 0.45
O -1.46 -2.47 1.39
H 0.29 -0.24 -1.39
C 0.61 1.00 0.25
C 0.44 -0.20 -0.31
H 0.11 -1.71 2.30
C 0.76 3.53 0.16
H 1.71 3.51 0.70
C -0.91 -2.17 0.36
C -1.49 -2.43 -0.99
H 1.17 -2.16 -0.05
H 0.78 1.09 1.31
H -1.91 -1.49 -1.37
H -0.73 -2.75 -1.69

Frequencies (harmonic, cm-1): 38, 63, 80, 121, 130, 145, 154, 257, 264, 341, 390, 414, 482, 533, 568, 581, 625, 703, 788, 869, 908, 961, 988, 997, 1016, 1044, 1049, 1171, 1194, 1218, 1262, 1300, 1325, 1365, 1397, 1401, 1426, 1473, 1476, 1483, 1486, 1687, 1758, 1776, 2969, 3041, 3050, 3110, 3122, 3165, 3168, 3168, 3199, 3694
Zero-point energy: 100.6 kcal/mol
Entropy at 298.15 K (vibrations below 60 cm^-1 counted as 60): 443.4 J/(mol K)
Rotational constants (GHz): 2.517, 0.647, 0.564